Calculated electron affinities of radicals (isolated molecules, 298.15 K, from a machine-learned potential, ±0.02 eV)

radical: anion; electron affinity (eV)
CC(C)[CH]C(=O)Nc1ccncn1: CC(C)[CH-]C(=O)Nc1ccncn1; 2.221
CC(C)CC(=O)[N]c1ccncn1: CC(C)CC(=O)[N-]c1ccncn1; 3.478